**Computed proton affinities (gas phase, 298.15 K, machine-learned potential, ±0.6 kcal/mol)**

**NC(C(=O)NCF)C(F)(F)F**

| ion formed | atom | proton affinity (kcal/mol) |
| --- | --- | --- |
| NC(C(=[OH+])NCF)C(F)(F)F | O | 205.0 |
| [NH3+]C(C(=O)NCF)C(F)(F)F | N | 205.0 |

**NC(C(=O)NCO)[N+](=O)[O-]**

| ion formed | atom | proton affinity (kcal/mol) |
| --- | --- | --- |
| NC(C(=[OH+])NCO)[N+](=O)[O-] | O | 203.3 |
| [NH3+]C(C(=O)NCO)[N+](=O)[O-] | N | 202.6 |

**NC(C(=O)NCOC(F)(F)F)C1CO1**

| ion formed | atom | proton affinity (kcal/mol) |
| --- | --- | --- |
| [NH3+]C(C(=O)NCOC(F)(F)F)C1CO1 | N | 215.7 |
| NC(C(=[OH+])NCOC(F)(F)F)C1CO1 | O | 212.7 |

**NC(C(=O)NCOc1ccccc1)c1cccs1**

| ion formed | atom | proton affinity (kcal/mol) |
| --- | --- | --- |
| [NH3+]C(C(=O)NCOc1ccccc1)c1cccs1 | N | 224.6 |
| NC(C(=[OH+])NCOc1ccccc1)c1cccs1 | O | 220.3 |

**NC(C(=O)NCS)c1ccccc1**

| ion formed | atom | proton affinity (kcal/mol) |
| --- | --- | --- |
| [NH3+]C(C(=O)NCS)c1ccccc1 | N | 224.6 |
| NC(C(=[OH+])NCS)c1ccccc1 | O | 220.9 |

**NC(C(=O)NC[N+](=O)[O-])C(F)(F)F**

| ion formed | atom | proton affinity (kcal/mol) |
| --- | --- | --- |
| [NH3+]C(C(=O)NC[N+](=O)[O-])C(F)(F)F | N | 203.7 |
| NC(C(=[OH+])NC[N+](=O)[O-])C(F)(F)F | O | 200.9 |